# Deprotonation enthalpies (computed, gas phase, 298.15 K, ±0.6 kcal/mol)

## NNc1nc(Cl)co1

{"ion_formed": "N[N-]c1nc(Cl)co1", "atom": "N", "deprotonation_enthalpy_kcal_per_mol": 347.7}
{"ion_formed": "[NH-]Nc1nc(Cl)co1", "atom": "N", "deprotonation_enthalpy_kcal_per_mol": 374.0}

## NNc1nc2c(c(B(O)O)n1)SCC(F)(F)C2

{"ion_formed": "N[N-]c1nc2c(c(B(O)O)n1)SCC(F)(F)C2", "atom": "N", "deprotonation_enthalpy_kcal_per_mol": 342.8}
{"ion_formed": "NNc1nc2c(c(B([O-])O)n1)SCC(F)(F)C2", "atom": "O", "deprotonation_enthalpy_kcal_per_mol": 345.1}
{"ion_formed": "[NH-]Nc1nc2c(c(B(O)O)n1)SCC(F)(F)C2", "atom": "N", "deprotonation_enthalpy_kcal_per_mol": 362.9}

## NNc1nc[nH]c1N

{"ion_formed": "NNc1nc[n-]c1N", "atom": "N", "deprotonation_enthalpy_kcal_per_mol": 344.4}
{"ion_formed": "[NH-]c1[nH]cnc1NN", "atom": "N", "deprotonation_enthalpy_kcal_per_mol": 362.1}
{"ion_formed": "[NH-]Nc1nc[nH]c1N", "atom": "N", "deprotonation_enthalpy_kcal_per_mol": 382.4}

## NNc1nc[nH]c1NC(=O)C(N)(c1[nH]nnc1Cl)S(N)(=O)=O

{"ion_formed": "NNc1nc[nH]c1NC(=O)C(N)(c1[n-]nnc1Cl)S(N)(=O)=O", "atom": "N", "deprotonation_enthalpy_kcal_per_mol": 316.2}
{"ion_formed": "[NH-]S(=O)(=O)C(N)(C(=O)Nc1[nH]cnc1NN)c1[nH]nnc1Cl", "atom": "N", "deprotonation_enthalpy_kcal_per_mol": 316.7}
{"ion_formed": "NNc1nc[nH]c1[N-]C(=O)C(N)(c1[nH]nnc1Cl)S(N)(=O)=O", "atom": "N", "deprotonation_enthalpy_kcal_per_mol": 317.4}
{"ion_formed": "NNc1nc[n-]c1NC(=O)C(N)(c1[nH]nnc1Cl)S(N)(=O)=O", "atom": "N", "deprotonation_enthalpy_kcal_per_mol": 337.0}
{"ion_formed": "N[N-]c1nc[nH]c1NC(=O)C(N)(c1[nH]nnc1Cl)S(N)(=O)=O", "atom": "N", "deprotonation_enthalpy_kcal_per_mol": 349.6}